Calculated forces (±0.00018 hartree/bohr), one bond to hydrogen stretched or pressed. Atoms in the order of the SMILES, hydrogens last

molecule	bond	relaxed length (bohr)	length (bohr)	force on H, away from its neighbour (hartree/bohr)	energy above the relaxed shape (hartree)
[SiH3]/C(=C\CCl)C1CC1	C8–H19	2.042	2.450	-0.0806	0.0202
NC(=O)/C=N/OC(=O)CBr	N1–H12	1.894	2.271	-0.1007	0.0233
COOc1ccc(C(F)(F)F)cc1	C5–H17	2.034	2.237	-0.0559	0.0062
C=CCCO/C=C\c1ccncc1	C3–H17	2.066	2.685	-0.0843	0.0356